Bond dissociation enthalpies (computed, isolated molecules, 298.15 K, ±2 kJ/mol)

**CC(=O)CNC(=O)OCC(N)=O**

bond  radicals formed                                  bond dissociation enthalpy (kJ/mol)
N-H   CC(=O)CNC(=O)OCC([NH])=O + hydrogen atom ([H])   478
N-H   CC(=O)C[N]C(=O)OCC(N)=O + hydrogen atom ([H])    453
C-N   CC(=O)C[NH] + NC(=O)CO[C]=O                      436
C-N   CC(=O)CNC(=O)OC[C]=O + amino radical ([NH2])     422
C-O   CC(=O)CN[C]=O + NC(=O)C[O]                       413
C-H   [CH2]C(=O)CNC(=O)OCC(N)=O + hydrogen atom ([H])  405
C-H   CC(=O)CNC(=O)O[CH]C(N)=O + hydrogen atom ([H])   390
C-N   [CH2]C(C)=O + [NH]C(=O)OCC(N)=O                  389
C-C   methyl radical ([CH3]) + NC(=O)COC(=O)NC[C]=O    367
C-C   [CH2]OC(=O)NCC(C)=O + N[C]=O                     364
C-O   CC(=O)CNC([O])=O + [CH2]C(N)=O                   361
C-H   CC(=O)[CH]NC(=O)OCC(N)=O + hydrogen atom ([H])   348
C-C   acetyl radical (C[C]=O) + [CH2]NC(=O)OCC(N)=O    333

**CC(=O)OC(CC1CC1)[N+](=O)[O-]**

bond  radicals formed                                         bond dissociation enthalpy (kJ/mol)
C-H   CC(=O)OC(CC1[CH]C1)[N+](=O)[O-] + hydrogen atom ([H])   456
C-H   CC(=O)OC(C[C]1CC1)[N+](=O)[O-] + hydrogen atom ([H])    449
C-C   [CH2]C(OC(C)=O)[N+](=O)[O-] + [CH]1CC1                  423
C-O   acetyl radical (C[C]=O) + [O]C(CC1CC1)[N+](=O)[O-]      414
C-H   [CH2]C(=O)OC(CC1CC1)[N+](=O)[O-] + hydrogen atom ([H])  414
C-H   CC(=O)O[C](CC1CC1)[N+](=O)[O-] + hydrogen atom ([H])    410
C-H   CC(=O)OC([CH]C1CC1)[N+](=O)[O-] + hydrogen atom ([H])   409
C-C   methyl radical ([CH3]) + O=[C]OC(CC1CC1)[N+](=O)[O-]    408
C-C   CC(=O)O[CH][N+](=O)[O-] + [CH2]C1CC1                    379
C-O   CC([O])=O + O=[N+]([O-])[CH]CC1CC1                      364
C-N   CC(=O)O[CH]CC1CC1 + O=[N+][O-]                          257

**C#CCn1ccc(=O)cc1**

bond  radicals formed                            bond dissociation enthalpy (kJ/mol)
C-H   [C]#CCn1ccc(=O)cc1 + hydrogen atom ([H])   559
C-H   C#CCn1c[c]c(=O)cc1 + hydrogen atom ([H])   484
C-C   [C]#C + [CH2]n1ccc(=O)cc1                  479
C-H   C#CCn1[c]cc(=O)cc1 + hydrogen atom ([H])   468
C-H   C#C[CH]n1ccc(=O)cc1 + hydrogen atom ([H])  340
C-N   C#C[CH2] + O=C1C=C[N]C=C1                  257

**OB(O)NC(=S)Nc1ccc(F)cc1**

bond  radicals formed                                   bond dissociation enthalpy (kJ/mol)
B-O   hydroxyl radical ([OH]) + O[B]NC(=S)Nc1ccc(F)cc1  632
C-F   OB(O)NC(=S)Nc1cc[c]cc1 + fluorine atom ([F])      529
B-N   O[B]O + [NH]C(=S)Nc1ccc(F)cc1                     518
C-H   OB(O)NC(=S)Nc1c[c]c(F)cc1 + hydrogen atom ([H])   484
C-H   OB(O)NC(=S)Nc1[c]cc(F)cc1 + hydrogen atom ([H])   472
O-H   [O]B(O)NC(=S)Nc1ccc(F)cc1 + hydrogen atom ([H])   443
C-N   [NH]B(O)O + Fc1ccc(N[C]=S)cc1                     443
N-H   OB(O)[N]C(=S)Nc1ccc(F)cc1 + hydrogen atom ([H])   442
C-N   [NH]C(=S)NB(O)O + Fc1cc[c]cc1                     395
N-H   OB(O)NC(=S)[N]c1ccc(F)cc1 + hydrogen atom ([H])   381
C-N   OB(O)N[C]=S + [NH]c1ccc(F)cc1                     337